# Vibrations of C[C@H](C(=O)O)C1CC1, C6H10O2, computed (isolated molecules, harmonic)

Frequencies (harmonic, cm-1): 27, 78, 160, 216, 234, 240, 351, 432, 457, 617, 639, 766, 772, 820, 838, 862, 949, 961, 998, 1052, 1076, 1097, 1114, 1137, 1147, 1201, 1227, 1240, 1294, 1311, 1388, 1413, 1447, 1475, 1505, 1510, 1523, 1816, 3044, 3060, 3125, 3132, 3141, 3147, 3178, 3229, 3243, 3763
Zero-point energy: 403.5 kJ/mol
Entropy at 298.15 K (vibrations below 60 cm^-1 counted as 60): 379.4 J/(mol K)
Rotational constants (GHz): 3.319, 1.441, 1.225